Conformers (computed, isolated molecules, atoms numbered as in the SMILES, hydrogens last, ±0.1 kcal/mol)

C[C@H](N[C@@H]1Cc2c(NN)ncnc21)n1ccnn1:

| conformer | shape | energy above the lowest (kcal/mol) |
| --- | --- | --- |
| 1 | C1-C2-N3-C4 -84°; C2-N3-C4-C5 173°; C6-C7-N8-N9 -169°; C7-N8-N9-H28 -82°; C1-C2-N14-C15 35° | 0.00 |
| 2 | C1-C2-N3-C4 180°; C2-N3-C4-C5 -78°; C6-C7-N8-N9 -168°; C7-N8-N9-H28 31°; C1-C2-N14-C15 -117° | 0.32 |
| 3 | C1-C2-N3-C4 -179°; C2-N3-C4-C5 -77°; C6-C7-N8-N9 168°; C7-N8-N9-H28 -31°; C1-C2-N14-C15 -117° | 0.36 |
| 4 | C1-C2-N3-C4 -69°; C2-N3-C4-C5 -77°; C6-C7-N8-N9 -169°; C7-N8-N9-H28 31°; C1-C2-N14-C15 24° | 0.41 |

CC/C=C\[C@H]1C[C@H]1C(C)(C)C:

| conformer | shape | energy above the lowest (kcal/mol) |
| --- | --- | --- |
| 1 | C1-C2-C3-C4 131°; C3-C4-C5-C6 178°; C6-C7-C8-C9 28° | 0.00 |
| 2 | C1-C2-C3-C4 -117°; C3-C4-C5-C6 -177°; C6-C7-C8-C9 27° | 0.05 |
| 3 | C1-C2-C3-C4 -114°; C3-C4-C5-C6 52°; C6-C7-C8-C9 -90° | 1.15 |